Calculated vibrations of O=C(O)C[C@@H]1CN=NN1, C4H7N3O2 (isolated molecules, harmonic)

Vibrational wavenumbers, cm⁻¹: 38, 90, 152, 181, 325, 340, 461, 530, 586, 640, 675, 688, 798, 841, 893, 915, 929, 995, 1022, 1040, 1079, 1100, 1168, 1212, 1244, 1264, 1309, 1313, 1375, 1406, 1433, 1462, 1486, 1557, 1808, 3046, 3064, 3101, 3118, 3136, 3597, 3765
Zero-point energy: 78.9 kcal/mol
Entropy at 298.15 K (vibrations below 60 cm^-1 counted as 60): 373.4 J/(mol K)
Rotational constants (GHz): 4.100, 1.015, 0.914